Computed electron affinities of radicals (gas phase, 298.15 K, ±0.02 eV)

| radical | anion | electron affinity (eV) |
| --- | --- | --- |
| CC1C[N]CC1(F)CN | CC1C[N-]CC1(F)CN | 0.995 |
| CC1CNCC1(F)C[NH] | CC1CNCC1(F)C[NH-] | 1.388 |